Computed enthalpies of homolysis (isolated molecules, 298.15 K, ±2 kJ/mol):

**CCC1CCCCC1NC(C)=O**

bond	radicals formed	enthalpy of homolysis (kJ/mol)
C-C	[CH2]C + CC(=O)NC1[CH]CCCC1	367.0
C-C	CCC1CCCCC1N[C]=O + [CH3]	367.3
C-C	[CH3] + [CH2]C1CCCCC1NC(C)=O	371.9
C-H	CCC1CCCC[C]1NC(C)=O + [H]	402.3
C-N	CCC1[CH]CCCC1 + CC([NH])=O	402.5
C-N	CCC1CCCCC1[NH] + C[C]=O	406.4
C-H	C[CH]C1CCCCC1NC(C)=O + [H]	411.0
C-H	CCC1CC[CH]CC1NC(C)=O + [H]	411.1
C-H	CC[C]1CCCCC1NC(C)=O + [H]	411.3
C-H	[CH2]C(=O)NC1CCCCC1CC + [H]	411.8
C-H	CCC1[CH]CCCC1NC(C)=O + [H]	412.0
C-H	CCC1C[CH]CCC1NC(C)=O + [H]	414.4
C-H	CCC1CCC[CH]C1NC(C)=O + [H]	415.1
C-H	[CH2]CC1CCCCC1NC(C)=O + [H]	423.1
N-H	CCC1CCCCC1[N]C(C)=O + [H]	446.9

**CCC1CCCCC1OC(C)=O**

bond	radicals formed	enthalpy of homolysis (kJ/mol)
C-C	[CH2]C + CC(=O)OC1[CH]CCCC1	370.7
C-C	[CH3] + [CH2]C1CCCCC1OC(C)=O	373.4
C-O	CCC1[CH]CCCC1 + CC([O])=O	379.9
C-C	CCC1CCCCC1O[C]=O + [CH3]	391.1
C-H	CC[C]1CCCCC1OC(C)=O + [H]	411.1
C-H	[CH2]C(=O)OC1CCCCC1CC + [H]	412.0
C-H	CCC1[CH]CCCC1OC(C)=O + [H]	413.8
C-H	C[CH]C1CCCCC1OC(C)=O + [H]	414.0
C-H	CCC1C[CH]CCC1OC(C)=O + [H]	414.7
C-H	CCC1CC[CH]CC1OC(C)=O + [H]	415.2
C-H	CCC1CCCC[C]1OC(C)=O + [H]	417.2
C-H	CCC1CCC[CH]C1OC(C)=O + [H]	417.9
C-O	CCC1CCCCC1[O] + C[C]=O	420.0
C-H	[CH2]CC1CCCCC1OC(C)=O + [H]	422.0

**CCC1CCCCC1S**

bond	radicals formed	enthalpy of homolysis (kJ/mol)
C-S	CCC1[CH]CCCC1 + [SH]	310.5
C-C	[CH2]C + SC1[CH]CCCC1	362.5
S-H	CCC1CCCCC1[S] + [H]	363.9
C-C	[CH3] + [CH2]C1CCCCC1S	371.2
C-H	CCC1CCCC[C]1S + [H]	392.0
C-H	CC[C]1CCCCC1S + [H]	399.7
C-H	C[CH]C1CCCCC1S + [H]	411.5
C-H	CCC1[CH]CCCC1S + [H]	412.5
C-H	CCC1CCC[CH]C1S + [H]	414.5
C-H	CCC1C[CH]CCC1S + [H]	414.5
C-H	CCC1CC[CH]CC1S + [H]	414.6
C-H	[CH2]CC1CCCCC1S + [H]	422.4

**CCC1CCCCC1S(C)(=O)=O**

bond	radicals formed	enthalpy of homolysis (kJ/mol)
C-S	CCC1CCCCC1[S](=O)=O + [CH3]	287.2
C-S	CCC1[CH]CCCC1 + C[S](=O)=O	293.7
C-C	[CH2]C + CS(=O)(=O)C1[CH]CCCC1	360.9
C-C	[CH3] + [CH2]C1CCCCC1S(C)(=O)=O	370.7
C-H	CCC1CCCC[C]1S(C)(=O)=O + [H]	401.9
C-H	CC[C]1CCCCC1S(C)(=O)=O + [H]	404.7
C-H	C[CH]C1CCCCC1S(C)(=O)=O + [H]	409.5
C-H	CCC1CCC[CH]C1S(C)(=O)=O + [H]	410.0
C-H	CCC1[CH]CCCC1S(C)(=O)=O + [H]	413.3
C-H	CCC1C[CH]CCC1S(C)(=O)=O + [H]	414.7
C-H	CCC1CC[CH]CC1S(C)(=O)=O + [H]	415.0
C-H	[CH2]CC1CCCCC1S(C)(=O)=O + [H]	421.6
C-H	[CH2]S(=O)(=O)C1CCCCC1CC + [H]	437.7